## Reaction enthalpies from bond strengths (computed, isolated molecules, 298.15 K, bond dissociation enthalpies in kJ/mol, machine-learned potential, ±2 kJ/mol)

hydroxycyclobutane, OC1CCC1 + hydrogen fluoride, F -> OC1CC(F)C1 + hydrogen, [H][H]: ΔH 71.6 kJ/mol
  broken: C-H in hydroxycyclobutane, OC1CCC1 421.3, F-H in hydrogen fluoride, F 570.3
  formed: C-F in OC1CC(F)C1 484.6, H-H in hydrogen, [H][H] 435.4

COCOC(=O)CCN + hydrogen, [H][H] -> ethylamine, CCN + COCOC=O: ΔH -3.9 kJ/mol
  broken: C-C in COCOC(=O)CCN 393.8, H-H in hydrogen, [H][H] 435.4
  formed: C-H in ethylamine, CCN 425.7, C-H in COCOC=O 407.4

Cc1ccncc1Cl + bromine, BrBr -> hydrogen bromide, Br + Cc1ccnc(Br)c1Cl: ΔH -39.3 kJ/mol
  broken: H-C in Cc1ccncc1Cl 454.0, Br-Br in bromine, BrBr 192.5
  formed: H-Br in hydrogen bromide, Br 364.7, C-Br in Cc1ccnc(Br)c1Cl 321.1

C=CCC(=O)COC + hydrogen, [H][H] -> C=CCC(C)=O + methanol, CO: ΔH -77.2 kJ/mol
  broken: C-O in C=CCC(=O)COC 327.8, H-H in hydrogen, [H][H] 435.4
  formed: C-H in C=CCC(C)=O 402.3, O-H in methanol, CO 438.1